**Conformers (calculated, gas phase, atoms numbered as in the SMILES, hydrogens last, ±0.1 kcal/mol)**

CC(C)CC(=O)[C@@H](O)c1ccncc1:

conformer: shape | ΔE (kcal/mol)
1: C1-C2-C4-C5 173°; C2-C4-C5-O6 -43°; C4-C5-C7-O8 172°; C5-C7-O8-H25 3°; C5-C7-C9-C10 97°; hydrogen bond O8-H···O6 1.96 Å | 0.00
2: C1-C2-C4-C5 68°; C2-C4-C5-O6 18°; C4-C5-C7-O8 -177°; C5-C7-O8-H25 -5°; C5-C7-C9-C10 97°; hydrogen bond O8-H···O6 1.95 Å | 0.28
3: C1-C2-C4-C5 180°; C2-C4-C5-O6 114°; C4-C5-C7-O8 176°; C5-C7-O8-H25 1°; C5-C7-C9-C10 93°; hydrogen bond O8-H···O6 1.94 Å | 0.69

C[C@@H](O)C(=O)CCC(=O)O:

1: C1-C2-O3-H15 130°; C1-C2-C4-O5 -125°; C2-C4-C6-C7 155°; C4-C6-C7-C8 -67°; C6-C7-C8-O9 -4°; hydrogen bond O3-H···O5 2.00 Å | 0.00
2: C1-C2-O3-H15 110°; C1-C2-C4-O5 -109°; C2-C4-C6-C7 -157°; C4-C6-C7-C8 67°; C6-C7-C8-O9 4°; hydrogen bond O3-H···O5 2.01 Å | 0.18
3: C1-C2-O3-H15 169°; C1-C2-C4-O5 94°; C2-C4-C6-C7 -132°; C4-C6-C7-C8 63°; C6-C7-C8-O9 -5°; hydrogen bond O3-H···O9 2.03 Å | 0.56
4: C1-C2-O3-H15 75°; C1-C2-C4-O5 20°; C2-C4-C6-C7 133°; C4-C6-C7-C8 -63°; C6-C7-C8-O9 5°; hydrogen bond O3-H···O9 2.04 Å | 1.16
5: C1-C2-O3-H15 128°; C1-C2-C4-O5 -124°; C2-C4-C6-C7 170°; C4-C6-C7-C8 -180°; C6-C7-C8-O9 2°; hydrogen bond O3-H···O5 1.99 Å | 1.18

C[C@@H](O)C(=O)Cc1ccc([N+](=O)[O-])cc1:

1: C1-C2-O3-H20 125°; C1-C2-C4-O5 -121°; C2-C4-C6-C7 -97°; C4-C6-C7-C8 128°; C9-C10-N11-O12 -180°; hydrogen bond O3-H···O5 2.01 Å | 0.00
2: C1-C2-O3-H20 123°; C1-C2-C4-O5 -120°; C2-C4-C6-C7 70°; C4-C6-C7-C8 66°; C9-C10-N11-O12 1°; hydrogen bond O3-H···O5 1.99 Å | 0.35
3: C1-C2-O3-H20 127°; C1-C2-C4-O5 -123°; C2-C4-C6-C7 158°; C4-C6-C7-C8 -106°; C9-C10-N11-O12 3°; hydrogen bond O3-H···O5 2.01 Å | 0.36
4: C1-C2-O3-H20 -52°; C1-C2-C4-O5 71°; C2-C4-C6-C7 76°; C4-C6-C7-C8 71°; C9-C10-N11-O12 0° | 1.78
5: C1-C2-O3-H20 40°; C1-C2-C4-O5 58°; C2-C4-C6-C7 71°; C4-C6-C7-C8 59°; C9-C10-N11-O12 -1° | 1.99

C[C@@H](O)C(=O)Cc1ccccc1:

1: C1-C2-O3-H17 124°; C1-C2-C4-O5 -122°; C2-C4-C6-C7 63°; C4-C6-C7-C8 64°; hydrogen bond O3-H···O5 1.98 Å | 0.00
2: C1-C2-O3-H17 117°; C1-C2-C4-O5 -113°; C2-C4-C6-C7 84°; C4-C6-C7-C8 68°; hydrogen bond O3-H···O5 2.00 Å | 0.22
3: C1-C2-O3-H17 127°; C1-C2-C4-O5 -123°; C2-C4-C6-C7 150°; C4-C6-C7-C8 69°; hydrogen bond O3-H···O5 1.99 Å | 0.81
4: C1-C2-O3-H17 47°; C1-C2-C4-O5 62°; C2-C4-C6-C7 68°; C4-C6-C7-C8 58° | 1.74
5: C1-C2-O3-H17 -175°; C1-C2-C4-O5 73°; C2-C4-C6-C7 -80°; C4-C6-C7-C8 118° | 1.92

C[C@@H](O)C(=O)Cc1ccco1:

1: C1-C2-O3-H16 122°; C1-C2-C4-O5 -119°; C2-C4-C6-C7 43°; C4-C6-C7-C8 -118°; hydrogen bond O3-H···O5 1.99 Å | 0.00
2: C1-C2-O3-H16 121°; C1-C2-C4-O5 -119°; C2-C4-C6-C7 52°; C4-C6-C7-C8 91°; hydrogen bond O3-H···O5 1.99 Å | 0.16
3: C1-C2-O3-H16 128°; C1-C2-C4-O5 -124°; C2-C4-C6-C7 -91°; C4-C6-C7-C8 -48°; hydrogen bond O3-H···O5 2.00 Å | 0.76
4: C1-C2-O3-H16 101°; C1-C2-C4-O5 -100°; C2-C4-C6-C7 -41°; C4-C6-C7-C8 101°; hydrogen bond O3-H···O5 2.04 Å | 0.88
5: C1-C2-O3-H16 50°; C1-C2-C4-O5 76°; C2-C4-C6-C7 66°; C4-C6-C7-C8 90° | 1.52

CCC(=O)[C@@H](O)C(=O)O:

1: C1-C2-C3-O4 2°; C2-C3-C5-O6 175°; C3-C5-O6-H16 2°; C3-C5-C7-O8 63°; C5-C7-O9-H17 -2°; hydrogen bond O6-H···O4 1.91 Å; hydrogen bond O9-H···O6 1.90 Å | 0.00
2: C1-C2-C3-O4 127°; C2-C3-C5-O6 179°; C3-C5-O6-H16 -1°; C3-C5-C7-O8 64°; C5-C7-O9-H17 -2°; hydrogen bond O6-H···O4 1.91 Å; hydrogen bond O9-H···O6 1.90 Å | 0.72
3: C1-C2-C3-O4 -68°; C2-C3-C5-O6 178°; C3-C5-O6-H16 0°; C3-C5-C7-O8 65°; C5-C7-O9-H17 -3°; hydrogen bond O6-H···O4 1.92 Å; hydrogen bond O9-H···O6 1.90 Å | 0.76
4: C1-C2-C3-O4 0°; C2-C3-C5-O6 5°; C3-C5-O6-H16 135°; C3-C5-C7-O8 -136°; C5-C7-O9-H17 -12°; hydrogen bond O6-H···O8 2.01 Å; hydrogen bond O9-H···O4 1.82 Å | 0.85
5: C1-C2-C3-O4 98°; C2-C3-C5-O6 1°; C3-C5-O6-H16 135°; C3-C5-C7-O8 -135°; C5-C7-O9-H17 -11°; hydrogen bond O6-H···O8 2.01 Å; hydrogen bond O9-H···O4 1.83 Å | 1.82